# Reaction enthalpies from bond strengths, computed (gas phase, 298.15 K, bond dissociation enthalpies in kJ/mol, ±2 kJ/mol)

O=[N+]([O-])c1cocn1 + S → O=[N+]([O-])c1ncoc1S + [H][H]: ΔH 45 kJ/mol
  broken: C-H in O=[N+]([O-])c1cocn1 519, S-H in S 380
  formed: C-S in O=[N+]([O-])c1ncoc1S 419, H-H in [H][H] 435

O=[N+]([O-])c1nc(Br)co1 + [H][H] → Br + O=[N+]([O-])c1ncco1: ΔH -77 kJ/mol
  broken: Br-C in O=[N+]([O-])c1nc(Br)co1 355, H-H in [H][H] 435
  formed: Br-H in Br 365, C-H in O=[N+]([O-])c1ncco1 502